**Bonds broken and formed (calculated, gas phase, 298.15 K, bond dissociation enthalpies in kcal/mol, machine-learned potential, ±0.5 kcal/mol)**

CC(=O)NCCCC(C)C + bromine (BrBr) -> CC(=O)NCBr + CC(C)CCBr: ΔH -6.8 kcal/mol
  broken: C-C in CC(=O)NCCCC(C)C 83.3, Br-Br in bromine (BrBr) 46.0
  formed: C-Br in CC(=O)NCBr 64.5, C-Br in CC(C)CCBr 71.6

CC(=O)NCCCC(F)(F)F + methane (C) -> CCCCC(F)(F)F + acetamide (CC(N)=O): ΔH -0.4 kcal/mol
  broken: C-N in CC(=O)NCCCC(F)(F)F 96.4, C-H in methane (C) 104.7
  formed: C-C in CCCCC(F)(F)F 89.9, N-H in acetamide (CC(N)=O) 111.6

CC(=O)NCCCC(N)=O + water (O) -> CC(=O)NCO + CCC(N)=O: ΔH 11.9 kcal/mol
  broken: C-C in CC(=O)NCCCC(N)=O 87.9, O-H in water (O) 118.6
  formed: C-O in CC(=O)NCO 93.0, C-H in CCC(N)=O 101.6

CC(=O)NCCCCCO + methane (C) -> CC(=O)NC(C)CCCCO + hydrogen ([H][H]): ΔH 12.0 kcal/mol
  broken: C-H in CC(=O)NCCCCCO 96.1, C-H in methane (C) 104.7
  formed: C-C in CC(=O)NC(C)CCCCO 84.7, H-H in hydrogen ([H][H]) 104.1

CC(=O)NCCCCc1ccccc1 + bromine (BrBr) -> bromobenzene (Brc1ccccc1) + CC(=O)NCCCCBr: ΔH -5.3 kcal/mol
  broken: C-C in CC(=O)NCCCCc1ccccc1 103.5, Br-Br in bromine (BrBr) 46.0
  formed: C-Br in bromobenzene (Brc1ccccc1) 82.1, C-Br in CC(=O)NCCCCBr 72.7